**Calculated geometry (gas phase, Å, at the energy minimum)**

10
C2H7P
H -2.226 -0.281 0.775
H 0.167 -1.706 0.656
H -1.623 1.034 -0.226
H 1.112 0.880 -1.321
C 1.285 0.088 -0.593
H 2.106 -0.526 -0.959
C -1.323 0.236 0.452
P -0.238 -0.939 -0.460
H -0.834 0.676 1.319
H 1.572 0.539 0.356

Structure: CPC

10
C2H5O2P
P 0.560 -0.570 0.790
O -0.936 -1.939 -0.941
C -0.229 -0.792 -0.866
H -1.242 -2.010 -1.857
H 1.005 1.602 1.749
H -0.626 -0.786 1.518
H 1.295 1.576 0.007
H -0.361 1.713 0.614
O -0.076 -0.056 -1.806
C 0.611 1.263 0.793

Structure: C[P@H]C(=O)O

16
C4H11P
C 1.122 -1.100 -0.002
H 1.475 1.102 -1.664
H 0.949 2.329 -0.511
H -1.956 -0.343 1.547
H 1.236 -1.406 -1.043
H 0.522 -1.853 0.508
H 2.111 -1.095 0.458
H 2.365 1.336 -0.159
H -3.215 -0.555 0.317
C 0.489 0.286 0.082
P -1.180 0.264 -0.725
H -1.919 -1.733 0.447
C -2.154 -0.673 0.529
C 1.368 1.327 -0.601
H 0.362 0.556 1.134
H -1.575 1.560 -0.318

Structure: C[P@H]C(C)C

14
C4H9P
H 0.696 -2.127 1.184
P -0.910 -0.953 -0.289
H -0.045 -3.207 -0.013
H -1.462 1.873 -0.829
H 1.588 1.840 -0.288
C 0.361 -2.210 0.151
H 0.273 0.527 1.351
C 0.686 1.371 -0.648
H -1.775 -1.182 0.806
H 0.727 1.019 -1.669
C -0.627 1.882 -0.145
C -0.111 0.550 0.339
H -0.620 2.700 0.559
H 1.218 -2.084 -0.509

Structure: C[P@H]C1CC1

13
C3H7O2P
H 0.821 2.190 1.733
H -1.224 0.637 -1.115
H -1.701 -1.031 -1.460
C 0.082 0.542 1.265
H 1.446 0.218 -1.174
O 1.163 1.319 1.497
H -0.319 -1.528 1.109
C -0.927 -0.282 -1.615
H -0.844 -0.103 -2.686
H 1.406 -1.130 1.277
P 0.677 -0.958 -1.025
O -1.044 0.957 1.372
C 0.464 -0.830 0.822

Structure: C[P@H]CC(=O)O

18
C5H11OP
H -0.111 -3.047 -3.081
C 0.394 0.742 0.259
C -0.054 -0.649 -0.150
C -0.294 -2.690 -2.069
H 0.042 1.500 -0.447
C 0.162 2.571 2.044
H 1.486 0.821 0.250
C -0.069 1.135 1.647
P 0.680 -1.158 -1.765
H -1.143 -0.701 -0.180
O -0.597 0.342 2.394
H -0.003 2.693 3.110
H 0.047 -3.459 -1.377
H 1.169 2.891 1.777
H 0.274 -1.368 0.601
H -0.537 3.206 1.498
H -1.363 -2.540 -1.930
H -0.083 -0.289 -2.582

Structure: C[P@H]CCC(C)=O